Bond lengths and angles, calculated (gas phase, atoms numbered as in the SMILES, hydrogens last):

**FC(F)(CC[C@H]1CCC[C@@H]2CCC[C@@H]21)c1nnn[nH]1**

bond	length (Å)
F1-C2	1.370
C2-F3	1.361
C2-C4	1.503
C4-C5	1.524
C5-C6	1.528
C6-C7	1.529
C7-C8	1.523
C8-C9	1.524
C9-C10	1.524
C10-C11	1.538
C11-C12	1.545
C12-C13	1.541
C13-C14	1.532
C2-C15	1.499
C15:N16	1.310
N16:N17	1.361
N17:N18	1.289
N18:N19	1.342
C14-C6	1.535
N19:C15	1.338
C14-C10	1.538

angle	value (degrees)
F1-C2-F3	105.7
F1-C2-C4	111.0
F1-C2-C15	107.0
F3-C2-C4	110.2
F3-C2-C15	108.3
C4-C2-C15	114.3
C2-C4-C5	112.8
C4-C5-C6	113.2
C5-C6-C7	111.4
C5-C6-C14	110.4
C7-C6-C14	110.7
C6-C7-C8	112.0
C7-C8-C9	110.7
C8-C9-C10	112.2

**FC(F)(CSc1ccccn1)[C@H]1CNCC[C@H]1S**

bond	length (Å)
F1-C2	1.375
C2-F3	1.361
C2-C4	1.524
C4-S5	1.796
S5-C6	1.771
C6:C7	1.398
C7:C8	1.383
C8:C9	1.392
C9:C10	1.386
C10:N11	1.338
C2-C12	1.521
C12-C13	1.526
C13-N14	1.461
N14-C15	1.459
C15-C16	1.521
C16-C17	1.533
C17-S18	1.826
N11:C6	1.326
C17-C12	1.537

angle	value (degrees)
F1-C2-F3	105.5
F1-C2-C4	105.1
F1-C2-C12	106.8
F3-C2-C4	109.8
F3-C2-C12	111.4
C4-C2-C12	117.4
C2-C4-S5	116.1
C4-S5-C6	101.5
S5-C6-C7	116.7
S5-C6-N11	119.6
C7-C6-N11	123.6
C6-C7-C8	118.1
C7-C8-C9	119.0
C8-C9-C10	118.2

**FC(F)(Cl)c1nc(Cl)ns1**

bond	length (Å)
F1-C2	1.334
C2-F3	1.344
C2-Cl4	1.755
C2-C5	1.503
C5:N6	1.303
N6:C7	1.361
C7-Cl8	1.702
C7:N9	1.311
N9:S10	1.640
S10:C5	1.705

angle	value (degrees)
F1-C2-F3	107.6
F1-C2-Cl4	109.3
F1-C2-C5	110.5
F3-C2-Cl4	109.0
F3-C2-C5	108.7
Cl4-C2-C5	111.6
C2-C5-N6	123.3
C2-C5-S10	123.5
N6-C5-S10	113.2
C5-N6-C7	106.9
N6-C7-Cl8	119.1
N6-C7-N9	120.5
Cl8-C7-N9	120.3
C7-N9-S10	107.3

**FC(F)(F)[C@H](Cn1ccc2c1CCCN2)[C@H]1CCC[C@H]2CC[C@H]21**

bond	length (Å)
F1-C2	1.336
C2-F3	1.345
C2-F4	1.340
C2-C5	1.519
C5-C6	1.544
C6-N7	1.447
N7:C8	1.372
C8:C9	1.374
C9:C10	1.419
C10:C11	1.374
C11-C12	1.492
C12-C13	1.533
C13-C14	1.524
C14-N15	1.460
C5-C16	1.540
C16-C17	1.532
C17-C18	1.525
C18-C19	1.521
C19-C20	1.526
C20-C21	1.546
C21-C22	1.547
C22-C23	1.548
C11:N7	1.387
C23-C16	1.528
N15-C10	1.408
C23-C20	1.554

angle	value (degrees)
F1-C2-F3	107.1
F1-C2-F4	107.1
F1-C2-C5	112.7
F3-C2-F4	105.5
F3-C2-C5	111.3
F4-C2-C5	112.6
C2-C5-C6	110.1
C2-C5-C16	113.2
C6-C5-C16	113.4
C5-C6-N7	116.2
C6-N7-C8	125.5
C6-N7-C11	125.9
C8-N7-C11	108.5
N7-C8-C9	109.1